## Calculated bonds broken and formed (gas phase, 298.15 K, bond dissociation enthalpies in kcal/mol, machine-learned potential, ±0.5 kcal/mol)

COCCSC + chloromethane, CCl → COCC(C)SC + hydrogen chloride, Cl
Broken: C-H in COCCSC 92.6, C-Cl in chloromethane, CCl 83.6
Formed: C-C in COCC(C)SC 82.7, H-Cl in hydrogen chloride, Cl 103.0
ΔH = 176.2 - 185.7 = -9.5 kcal/mol

C=CC(OC#N)C(=C)C + hydrogen, [H][H] → C=CC(O)C(=C)C + hydrogen cyanide, C#N
Broken: O-C in C=CC(OC#N)C(=C)C 111.0, H-H in hydrogen, [H][H] 104.1
Formed: O-H in C=CC(O)C(=C)C 106.9, C-H in hydrogen cyanide, C#N 126.3
ΔH = 215.1 - 233.2 = -18.1 kcal/mol